Electron affinities of radicals, calculated (gas phase, 298.15 K, from a machine-learned potential, ±0.5 kcal/mol)

| radical | anion | electron affinity (kcal/mol) |
| --- | --- | --- |
| [CH2]C(=O)CC=CO[Si](C)(C)C | [CH2-]C(=O)CC=CO[Si](C)(C)C | 45.5 |
| CC(=O)[CH]C=CO[Si](C)(C)C | CC(=O)[CH-]C=CO[Si](C)(C)C | 37.6 |